Distorted molecules: computed positions (Å) and forces (eV/Å, ±0.009); atoms in the order of the SMILES, hydrogens last

C#CC/C=C\C(=O)OCCC(=O)O

Energy above the relaxed shape: 6.705 eV

23
positions, forces
C -3.148 3.685 2.026 7.920 -2.612 -2.462
C -1.968 3.279 1.641 -17.036 5.804 5.731
C -0.809 2.952 1.287 10.068 -0.273 -5.312
C -0.146 2.002 2.050 0.909 -3.540 1.646
C 0.290 0.778 1.967 3.556 -5.138 -5.428
C 0.769 0.086 0.454 -2.312 8.034 1.672
O 0.820 0.759 -0.548 -1.863 1.382 -1.007
O 1.445 -0.924 0.474 0.981 -5.661 6.570
C 1.531 -1.715 -0.587 2.459 2.923 -5.329
C 0.297 -2.063 -1.337 0.296 -7.281 1.085
C 0.716 -2.817 -2.653 -1.655 0.889 0.498
O 1.847 -3.059 -2.987 -2.065 -0.241 -0.162
O -0.573 -3.116 -3.451 5.219 -1.217 0.794
H -4.158 3.692 2.233 -1.397 0.236 0.326
H -0.015 3.747 1.179 -1.036 0.124 -0.032
H -0.851 2.531 0.315 0.063 -0.257 -1.549
H -0.167 1.924 3.042 -0.674 2.340 4.752
H 0.822 0.096 2.695 -1.224 1.417 -0.114
H 2.239 -2.447 -0.336 0.324 -1.477 -0.090
H 2.053 -0.939 -1.299 -0.288 -2.051 0.239
H -0.338 -1.375 -1.679 -2.200 3.274 -0.674
H -0.391 -2.912 -0.745 1.622 2.184 -1.407
H -0.074 -3.805 -3.999 -1.666 1.140 0.250

CC#CBCCl

Energy above the relaxed shape: 0.179 eV

12
positions, forces
C -1.334 -0.750 -2.271 0.602 0.984 -0.659
C -0.620 -0.075 -1.216 1.278 0.649 1.823
C -0.001 0.439 -0.277 -1.262 -1.142 -1.982
B 0.770 1.008 0.838 0.538 1.432 0.606
C 1.051 0.294 2.198 1.504 -1.783 -1.266
Cl 0.486 -1.433 2.292 -0.052 0.444 0.039
H -0.738 -0.774 -3.178 0.145 0.088 -0.101
H -1.594 -1.740 -2.043 -0.369 -1.293 0.557
H -2.212 -0.185 -2.493 -0.731 0.278 -0.226
H 1.214 2.157 0.754 -0.260 -0.802 0.039
H 0.671 0.799 3.029 -0.661 0.822 1.276
H 2.154 0.198 2.344 -0.731 0.324 -0.107

COCC/N=C\[SiH3]

Energy above the relaxed shape: 0.240 eV

18
positions, forces
C 0.726 -1.533 1.643 0.059 -0.009 0.036
O 0.485 -0.748 0.499 -0.107 -0.741 -0.594
C -0.384 -1.435 -0.428 -2.682 4.579 2.459
C -0.777 -0.355 -1.460 0.326 -0.726 -0.057
N -1.613 0.690 -0.887 0.101 -0.316 0.162
C -1.047 1.695 -0.339 0.018 -0.014 0.029
Si 0.776 2.150 -0.103 -0.005 0.000 0.015
H 1.430 -0.988 2.267 0.005 -0.001 0.022
H 1.159 -2.501 1.373 0.013 0.013 0.042
H -0.198 -1.704 2.203 -0.008 -0.006 0.002
H 0.039 -2.251 -0.845 1.529 -2.663 -1.345
H -1.325 -1.676 0.144 0.795 -0.236 -0.584
H -1.347 -0.854 -2.241 -0.036 0.079 -0.108
H 0.147 0.033 -1.897 -0.010 0.051 -0.032
H -1.746 2.414 0.099 -0.002 0.015 -0.038
H 1.713 1.439 -0.985 0.006 -0.004 -0.009
H 1.139 1.953 1.311 0.002 -0.005 0.002
H 0.863 3.599 -0.392 -0.005 -0.015 0.002